Calculated enthalpies of isomers of C19H26N2O2 (gas phase, 298.15 K, from a machine-learned potential, ±0.014 eV)

isomer: ΔH relative to the lowest isomer listed (eV)
- C=C[C@@H]1CCNC[C@@H]1OC(=O)[C@H]1CC[C@@H]1N(C)c1ccccc1: 0.000
- C=C[C@@H]1CCNC[C@H]1OC(=O)[C@@H]1CC[C@@H]1N(C)c1ccccc1: 0.010
- C=C[C@@H]1CCNC[C@H]1OC(=O)[C@@H]1CC[C@H]1N(C)c1ccccc1: 0.014
- C=C[C@@H]1CCNC[C@@H]1OC(=O)[C@H]1CC[C@H]1N(C)c1ccccc1: 0.080